# Acidities, calculated (gas phase, 298.15 K, from a machine-learned potential, ±0.02 eV)

## C=CCC1COC(=O)C1

ion formed: atom, deprotonation enthalpy (eV)
C=CCC1[CH-]C(=O)OC1: C, 15.873

## O=C(O)CC1COOC1

O=C([O-])CC1COOC1: O, 14.645
O=C(O)[CH-]C1COOC1: C, 15.574

## NC(CC=O)CCO

NC([CH-]C=O)CCO: C, 15.204
NC(CC=O)CC[O-]: O, 15.764
[NH-]C(CC=O)CCO: N, 15.996

## CC(=O)OC1C=CC1

[CH2-]C(=O)OC1C=CC1: C, 16.094

## CCOC(=O)C(N)CN

CCOC(=O)[C-](N)CN: C, 15.992
CCOC(=O)C([NH-])CN: N, 16.598
CCOC(=O)C(N)C[NH-]: N, 16.653

## C=C(C(=O)O)C1CO1

C=C(C(=O)[O-])C1CO1: O, 14.675

## NCc1cncc(S)c1

NCc1cncc([S-])c1: S, 14.435
[NH-]Cc1cncc(S)c1: N, 16.649